Bond dissociation enthalpies, calculated (gas phase, 298.15 K, machine-learned potential, ±0.02 eV)

**COCC(=O)c1cccc(F)c1**

bond,radicals formed,bond dissociation enthalpy (eV)
C-O,C[O] (methoxy radical) + [CH2]C(=O)c1cccc(F)c1,3.360
C-C,[CH2]OC + O=[C]c1cccc(F)c1,3.417
C-O,[CH3] (methyl radical) + [O]CC(=O)c1cccc(F)c1,3.637
C-H,CO[CH]C(=O)c1cccc(F)c1 + [H] (hydrogen atom),3.663
C-C,COC[C]=O + Fc1c[c]ccc1,4.198
C-H,[CH2]OCC(=O)c1cccc(F)c1 + [H] (hydrogen atom),4.199
C-H,COCC(=O)c1[c]ccc(F)c1 + [H] (hydrogen atom),4.894
C-H,COCC(=O)c1c[c]cc(F)c1 + [H] (hydrogen atom),4.906
C-H,COCC(=O)c1[c]c(F)ccc1 + [H] (hydrogen atom),4.964
C-H,COCC(=O)c1cc[c]c(F)c1 + [H] (hydrogen atom),4.999
C-F,COCC(=O)c1c[c]ccc1 + [F] (fluorine atom),5.473

**COCC(=O)c1cccc(N)c1**

bond,radicals formed,bond dissociation enthalpy (eV)
C-O,C[O] (methoxy radical) + [CH2]C(=O)c1cccc(N)c1,3.349
C-C,[CH2]OC + Nc1cccc([C]=O)c1,3.390
C-O,[CH3] (methyl radical) + Nc1cccc(C(=O)C[O])c1,3.613
C-H,CO[CH]C(=O)c1cccc(N)c1 + [H] (hydrogen atom),3.687
N-H,COCC(=O)c1cccc([NH])c1 + [H] (hydrogen atom),3.977
C-H,[CH2]OCC(=O)c1cccc(N)c1 + [H] (hydrogen atom),4.198
C-C,COC[C]=O + Nc1c[c]ccc1,4.211
C-N,COCC(=O)c1c[c]ccc1 + [NH2] (amino radical),4.529
C-H,COCC(=O)c1[c]c(N)ccc1 + [H] (hydrogen atom),4.879
C-H,COCC(=O)c1[c]ccc(N)c1 + [H] (hydrogen atom),4.880
C-H,COCC(=O)c1c[c]cc(N)c1 + [H] (hydrogen atom),4.884
C-H,COCC(=O)c1cc[c]c(N)c1 + [H] (hydrogen atom),4.908

**COCC(=O)c1cccc(O)c1**

bond,radicals formed,bond dissociation enthalpy (eV)
C-O,C[O] (methoxy radical) + [CH2]C(=O)c1cccc(O)c1,3.353
C-C,[CH2]OC + O=[C]c1cccc(O)c1,3.408
C-O,[CH3] (methyl radical) + [O]CC(=O)c1cccc(O)c1,3.629
C-H,CO[CH]C(=O)c1cccc(O)c1 + [H] (hydrogen atom),3.636
O-H,COCC(=O)c1cccc([O])c1 + [H] (hydrogen atom),3.859
C-H,[CH2]OCC(=O)c1cccc(O)c1 + [H] (hydrogen atom),4.204
C-C,COC[C]=O + Oc1c[c]ccc1,4.220
C-O,COCC(=O)c1c[c]ccc1 + [OH] (hydroxyl radical),4.850
C-H,COCC(=O)c1[c]ccc(O)c1 + [H] (hydrogen atom),4.888
C-H,COCC(=O)c1c[c]cc(O)c1 + [H] (hydrogen atom),4.898
C-H,COCC(=O)c1[c]c(O)ccc1 + [H] (hydrogen atom),4.904
C-H,COCC(=O)c1cc[c]c(O)c1 + [H] (hydrogen atom),4.942

**COCC(=O)c1cccc(OC)c1**

bond,radicals formed,bond dissociation enthalpy (eV)
C-O,COCC(=O)c1cccc([O])c1 + [CH3] (methyl radical),2.891
C-O,C[O] (methoxy radical) + [CH2]C(=O)c1cccc(OC)c1,3.355
C-C,[CH2]OC + COc1cccc([C]=O)c1,3.400
C-O,[CH3] (methyl radical) + COc1cccc(C(=O)C[O])c1,3.622
C-H,CO[CH]C(=O)c1cccc(OC)c1 + [H] (hydrogen atom),3.642
C-H,[CH2]OCC(=O)c1cccc(OC)c1 + [H] (hydrogen atom),4.200
C-C,COC[C]=O + COc1c[c]ccc1,4.222
C-H,[CH2]Oc1cccc(C(=O)COC)c1 + [H] (hydrogen atom),4.257
C-O,COCC(=O)c1c[c]ccc1 + C[O] (methoxy radical),4.441
C-H,COCC(=O)c1[c]c(OC)ccc1 + [H] (hydrogen atom),4.871
C-H,COCC(=O)c1[c]ccc(OC)c1 + [H] (hydrogen atom),4.884
C-H,COCC(=O)c1c[c]cc(OC)c1 + [H] (hydrogen atom),4.894
C-H,COCC(=O)c1cc[c]c(OC)c1 + [H] (hydrogen atom),4.918

**COCC(=O)c1cccc(S(C)(=O)=O)c1**

bond,radicals formed,bond dissociation enthalpy (eV)
C-S,COCC(=O)c1cccc([S](=O)=O)c1 + [CH3] (methyl radical),3.128
C-O,C[O] (methoxy radical) + [CH2]C(=O)c1cccc(S(C)(=O)=O)c1,3.351
C-C,[CH2]OC + CS(=O)(=O)c1cccc([C]=O)c1,3.450
C-S,COCC(=O)c1c[c]ccc1 + C[S](=O)=O,3.580
C-O,[CH3] (methyl radical) + CS(=O)(=O)c1cccc(C(=O)C[O])c1,3.635
C-H,CO[CH]C(=O)c1cccc(S(C)(=O)=O)c1 + [H] (hydrogen atom),3.639
C-C,COC[C]=O + CS(=O)(=O)c1c[c]ccc1,4.209
C-H,[CH2]OCC(=O)c1cccc(S(C)(=O)=O)c1 + [H] (hydrogen atom),4.221
C-H,[CH2]S(=O)(=O)c1cccc(C(=O)COC)c1 + [H] (hydrogen atom),4.527
C-H,COCC(=O)c1[c]ccc(S(C)(=O)=O)c1 + [H] (hydrogen atom),4.894
C-H,COCC(=O)c1c[c]cc(S(C)(=O)=O)c1 + [H] (hydrogen atom),4.913
C-H,COCC(=O)c1[c]c(S(C)(=O)=O)ccc1 + [H] (hydrogen atom),4.921
C-H,COCC(=O)c1cc[c]c(S(C)(=O)=O)c1 + [H] (hydrogen atom),4.975

**COCC(=O)c1ccccc1**

bond,radicals formed,bond dissociation enthalpy (eV)
C-O,C[O] (methoxy radical) + [CH2]C(=O)c1ccccc1,3.364
C-C,[CH2]OC + O=[C]c1ccccc1,3.396
C-O,[CH3] (methyl radical) + [O]CC(=O)c1ccccc1,3.621
C-H,CO[CH]C(=O)c1ccccc1 + [H] (hydrogen atom),3.682
C-H,[CH2]OCC(=O)c1ccccc1 + [H] (hydrogen atom),4.196
C-C,COC[C]=O + [c]1ccccc1 (phenyl radical),4.204
C-H,COCC(=O)c1[c]cccc1 + [H] (hydrogen atom),4.844
C-H,COCC(=O)c1cc[c]cc1 + [H] (hydrogen atom),4.888
C-H,COCC(=O)c1c[c]ccc1 + [H] (hydrogen atom),4.889

**COc1cccc(C(=O)CC(C)=O)c1**

bond,radicals formed,bond dissociation enthalpy (eV)
C-O,[CH3] (methyl radical) + CC(=O)CC(=O)c1cccc([O])c1,2.921
C-C,[CH2]C(=O)c1cccc(OC)c1 + C[C]=O (acetyl radical),3.362
C-C,COc1cccc([C]=O)c1 + [CH2]C(C)=O,3.391
C-C,COc1cccc(C(=O)C[C]=O)c1 + [CH3] (methyl radical),3.728
C-H,COc1cccc(C(=O)[CH]C(C)=O)c1 + [H] (hydrogen atom),4.001
C-H,[CH2]C(=O)CC(=O)c1cccc(OC)c1 + [H] (hydrogen atom),4.161
C-H,[CH2]Oc1cccc(C(=O)CC(C)=O)c1 + [H] (hydrogen atom),4.250
C-C,COc1c[c]ccc1 + CC(=O)C[C]=O,4.317
C-O,C[O] (methoxy radical) + CC(=O)CC(=O)c1c[c]ccc1,4.450
C-H,COc1[c]c(C(=O)CC(C)=O)ccc1 + [H] (hydrogen atom),4.876
C-H,COc1c[c]cc(C(=O)CC(C)=O)c1 + [H] (hydrogen atom),4.887
C-H,COc1[c]ccc(C(=O)CC(C)=O)c1 + [H] (hydrogen atom),4.925
C-H,COc1cc[c]c(C(=O)CC(C)=O)c1 + [H] (hydrogen atom),4.934

**COc1cccc(C(=O)CC=O)c1**

bond,radicals formed,bond dissociation enthalpy (eV)
C-O,[CH3] (methyl radical) + [O]c1cccc(C(=O)CC=O)c1,2.928
C-C,COc1cccc([C]=O)c1 + [CH2]C=O,3.290
C-C,[CH2]C(=O)c1cccc(OC)c1 + [CH]=O (formyl radical),3.316
C-H,COc1cccc(C(=O)C[C]=O)c1 + [H] (hydrogen atom),3.889
C-H,COc1cccc(C(=O)[CH]C=O)c1 + [H] (hydrogen atom),3.897
C-H,[CH2]Oc1cccc(C(=O)CC=O)c1 + [H] (hydrogen atom),4.262
C-C,COc1c[c]ccc1 + O=[C]CC=O,4.306
C-O,C[O] (methoxy radical) + O=CCC(=O)c1c[c]ccc1,4.452
C-H,COc1[c]c(C(=O)CC=O)ccc1 + [H] (hydrogen atom),4.873
C-H,COc1c[c]cc(C(=O)CC=O)c1 + [H] (hydrogen atom),4.896
C-H,COc1cc[c]c(C(=O)CC=O)c1 + [H] (hydrogen atom),4.905
C-H,COc1[c]ccc(C(=O)CC=O)c1 + [H] (hydrogen atom),4.925